A distorted molecule, calculated positions (Å) and forces (eV/Å, ±0.009). Atoms in the order of the SMILES, hydrogens last

# OCC/C=C/c1ccco1

Energy above the relaxed shape: 2.612 eV

20
positions, forces
O -1.365 1.879 2.174 -0.024 0.005 -0.026
C -2.094 2.171 0.997 0.038 -0.086 0.005
C -1.219 2.094 -0.250 0.365 -0.012 0.094
C -0.706 0.705 -0.457 -9.012 1.684 -1.523
C 0.351 0.122 -0.346 11.934 6.215 3.493
C 1.087 -0.995 -0.405 -0.132 -3.973 -0.719
C 2.344 -1.503 -0.267 0.137 0.418 0.084
C 2.245 -2.906 -0.522 -0.102 0.124 0.015
C 0.938 -3.144 -0.791 -0.301 0.002 -0.064
O 0.216 -1.994 -0.725 0.353 -2.143 -0.304
H -0.912 1.044 2.031 0.016 -0.008 0.023
H -2.949 1.494 0.891 0.013 0.013 0.001
H -2.479 3.180 1.124 0.009 0.006 -0.026
H -0.387 2.790 -0.141 0.095 -0.022 0.013
H -1.813 2.407 -1.112 0.040 -0.085 -0.009
H -1.425 -0.056 -0.737 -1.313 0.289 -0.219
H 1.304 1.094 0.016 -2.147 -2.416 -0.846
H 3.226 -0.940 -0.018 -0.022 0.000 0.001
H 3.034 -3.636 -0.504 0.019 0.041 0.008
H 0.385 -4.031 -1.038 0.037 -0.050 0.001